Vibrations (computed, isolated molecules, harmonic):

**C#C[C@H]1[C@H]2C[C@@H](NN)[C@H]2C[C@@H]1NC(=O)c1ccc(N)nc1, C15H19N5O**

Harmonic vibrations (cm^-1): 25, 32, 35, 60, 71, 82, 101, 125, 135, 166, 200, 224, 246, 272, 284, 293, 331, 338, 383, 397, 416, 418, 441, 448, 472, 477, 502, 529, 530, 545, 612, 631, 648, 652, 655, 672, 735, 741, 771, 794, 825, 845, 850, 862, 876, 889, 912, 947, 961, 976, 999, 1005, 1019, 1036, 1045, 1062, 1076, 1078, 1097, 1117, 1136, 1142, 1149, 1153, 1202, 1210, 1236, 1249, 1268, 1269, 1275, 1301, 1310, 1312, 1318, 1324, 1338, 1338, 1344, 1361, 1366, 1376, 1416, 1428, 1493, 1497, 1512, 1515, 1556, 1614, 1639, 1664, 1674, 1721, 2169, 3017, 3038, 3053, 3065, 3092, 3103, 3112, 3116, 3131, 3163, 3190, 3212, 3455, 3461, 3467, 3577, 3592, 3616, 3715
Zero-point energy: 9.052 eV
Entropy at 298.15 K (vibrations below 60 cm^-1 counted as 60): 600.2 J/(mol K)
Rotational constants (GHz): 0.640, 0.145, 0.127

**Cc1cccc(CSc2cccc(NOC(F)(F)F)c2)c1, C15H14F3NOS**

Harmonic vibrations (cm^-1): 16, 17, 19, 41, 43, 50, 67, 84, 92, 173, 192, 209, 233, 250, 276, 283, 307, 366, 394, 419, 442, 447, 457, 494, 510, 535, 549, 588, 596, 620, 645, 680, 690, 701, 716, 724, 748, 796, 803, 844, 889, 900, 901, 902, 916, 927, 936, 938, 992, 993, 1014, 1017, 1023, 1064, 1084, 1100, 1114, 1135, 1162, 1179, 1185, 1192, 1240, 1247, 1253, 1273, 1288, 1291, 1321, 1327, 1339, 1345, 1418, 1434, 1464, 1473, 1497, 1506, 1507, 1526, 1527, 1635, 1638, 1640, 1656, 3040, 3061, 3107, 3120, 3129, 3159, 3170, 3177, 3178, 3190, 3196, 3207, 3226, 3506
Zero-point energy: 7.191 eV
Entropy at 298.15 K (vibrations below 60 cm^-1 counted as 60): 607.7 J/(mol K)
Rotational constants (GHz): 0.396, 0.189, 0.144

**C#Cc1cnc(NS(=O)(=O)c2nnon2)c(B(O)O)n1, C7H5BN6O5S**

Harmonic vibrations (cm^-1): 18, 27, 39, 65, 73, 99, 115, 134, 144, 164, 189, 251, 256, 290, 333, 344, 349, 406, 422, 426, 464, 506, 532, 537, 548, 564, 602, 619, 637, 648, 661, 664, 679, 680, 687, 705, 741, 816, 840, 918, 944, 956, 958, 1030, 1042, 1051, 1074, 1124, 1188, 1206, 1258, 1263, 1320, 1329, 1398, 1438, 1439, 1450, 1486, 1500, 1538, 1590, 1611, 2174, 3198, 3458, 3525, 3774, 3854
Zero-point energy: 4.114 eV
Entropy at 298.15 K (vibrations below 60 cm^-1 counted as 60): 569.3 J/(mol K)
Rotational constants (GHz): 0.452, 0.231, 0.181

**N[C@H]1[C@H](C(=O)O)[C@@H](S)N(C#Cc2cc([N+](=O)[O-])co2)[C@@H]1Br, C11H10BrN3O5S**

Harmonic vibrations (cm^-1): 15, 16, 25, 34, 62, 66, 72, 78, 105, 127, 148, 163, 196, 209, 229, 252, 262, 285, 298, 329, 363, 400, 413, 433, 448, 474, 493, 547, 559, 566, 585, 626, 669, 681, 687, 707, 751, 759, 824, 829, 831, 846, 860, 878, 892, 935, 953, 981, 996, 1027, 1086, 1097, 1120, 1157, 1168, 1178, 1188, 1217, 1223, 1250, 1257, 1259, 1306, 1320, 1336, 1352, 1390, 1405, 1410, 1425, 1450, 1572, 1596, 1640, 1666, 1819, 2302, 2696, 3078, 3110, 3145, 3154, 3292, 3303, 3488, 3586, 3771
Zero-point energy: 5.815 eV
Entropy at 298.15 K (vibrations below 60 cm^-1 counted as 60): 636.0 J/(mol K)
Rotational constants (GHz): 0.421, 0.097, 0.088

**CS(=O)(=O)C(=O)/C=C\[C@H](O)C(F)F, C6H8F2O4S**

Harmonic vibrations (cm^-1): 25, 35, 67, 80, 124, 128, 170, 191, 214, 259, 263, 280, 328, 335, 362, 379, 458, 478, 519, 547, 586, 674, 765, 771, 819, 840, 914, 972, 975, 1010, 1051, 1077, 1102, 1124, 1182, 1189, 1228, 1275, 1349, 1353, 1370, 1374, 1403, 1414, 1452, 1458, 1459, 1672, 1747, 3049, 3070, 3136, 3176, 3187, 3192, 3207, 3828
Zero-point energy: 4.010 eV
Entropy at 298.15 K (vibrations below 60 cm^-1 counted as 60): 496.1 J/(mol K)
Rotational constants (GHz): 1.593, 0.316, 0.304

**Brc1c[nH]c(CSc2ccccc2)c1, C11H10BrNS**

Harmonic vibrations (cm^-1): 16, 36, 55, 86, 110, 180, 195, 256, 290, 323, 350, 403, 413, 421, 496, 504, 613, 623, 639, 702, 707, 716, 728, 754, 759, 811, 858, 894, 938, 939, 990, 993, 1008, 1017, 1044, 1094, 1118, 1120, 1128, 1167, 1174, 1196, 1251, 1264, 1295, 1305, 1343, 1417, 1457, 1472, 1480, 1513, 1522, 1613, 1621, 1631, 3054, 3121, 3182, 3188, 3196, 3203, 3210, 3262, 3282, 3663
Zero-point energy: 4.985 eV
Entropy at 298.15 K (vibrations below 60 cm^-1 counted as 60): 482.2 J/(mol K)
Rotational constants (GHz): 0.755, 0.266, 0.213